Computed bond dissociation enthalpies (isolated molecules, 298.15 K, from a machine-learned potential, ±2 kJ/mol)

CN(C)Cc1cccc(OS(C)(=O)=O)c1:

bond: radicals formed; bond dissociation enthalpy (kJ/mol)
C-N: [CH3] + C[N]Cc1cccc(OS(C)(=O)=O)c1; 332
C-N: C[N]C + [CH2]c1cccc(OS(C)(=O)=O)c1; 287
C-C: [CH2]N(C)C + CS(=O)(=O)Oc1c[c]ccc1; 403
C-O: CN(C)Cc1c[c]ccc1 + CS([O])(=O)=O; 422
O-S: CN(C)Cc1cccc([O])c1 + C[S](=O)=O; 246
C-S: CN(C)Cc1cccc(O[S](=O)=O)c1 + [CH3]; 330
C-H: [CH2]N(C)Cc1cccc(OS(C)(=O)=O)c1 + [H]; 389
C-H: CN(C)[CH]c1cccc(OS(C)(=O)=O)c1 + [H]; 352
C-H: CN(C)Cc1[c]ccc(OS(C)(=O)=O)c1 + [H]; 475
C-H: CN(C)Cc1c[c]cc(OS(C)(=O)=O)c1 + [H]; 473
C-H: CN(C)Cc1cc[c]c(OS(C)(=O)=O)c1 + [H]; 482
C-H: [CH2]S(=O)(=O)Oc1cccc(CN(C)C)c1 + [H]; 438
C-H: CN(C)Cc1[c]c(OS(C)(=O)=O)ccc1 + [H]; 481

OCCCCCS:

C-O: [OH] + [CH2]CCCCS; 393
C-C: [CH2]O + [CH2]CCCS; 360
C-C: [CH2]CO + [CH2]CCS; 372
C-C: [CH2]CCO + [CH2]CS; 368
C-C: [CH2]CCCO + [CH2]S; 348
C-S: [CH2]CCCCO + [SH]; 312
O-H: [O]CCCCCS + [H]; 437
C-H: O[CH]CCCCS + [H]; 397
C-H: OC[CH]CCCS + [H]; 415
C-H: OCC[CH]CCS + [H]; 414
C-H: OCCC[CH]CS + [H]; 398
C-H: OCCCC[CH]S + [H]; 394
S-H: OCCCCC[S] + [H]; 362

COC(=O)c1ccc2c(N)c[nH]c2c1:

C-O: [CH3] + Nc1c[nH]c2cc(C([O])=O)ccc12; 363
C-O: C[O] + Nc1c[nH]c2cc([C]=O)ccc12; 417
C-C: CO[C]=O + Nc1c[nH]c2c[c]ccc12; 457
C-N: COC(=O)c1ccc2[c]c[nH]c2c1 + [NH2]; 446
C-H: [CH2]OC(=O)c1ccc2c(N)c[nH]c2c1 + [H]; 414
C-H: COC(=O)c1[c]cc2c(N)c[nH]c2c1 + [H]; 477
C-H: COC(=O)c1c[c]c2c(N)c[nH]c2c1 + [H]; 473
N-H: COC(=O)c1ccc2c([NH])c[nH]c2c1 + [H]; 351
C-H: COC(=O)c1ccc2c(N)[c][nH]c2c1 + [H]; 464
N-H: COC(=O)c1ccc2c(c1)[N]C=C2N + [H]; 338
C-H: COC(=O)c1[c]c2[nH]cc(N)c2cc1 + [H]; 479

CSCNC(=O)COC(C)=O:

C-S: [CH3] + CC(=O)OCC(=O)NC[S]; 318
C-S: C[S] + [CH2]NC(=O)COC(C)=O; 284
C-N: [CH2]SC + CC(=O)OCC([NH])=O; 381
C-N: CSC[NH] + CC(=O)OC[C]=O; 413
C-C: CSCN[C]=O + [CH2]OC(C)=O; 364
C-O: [CH2]C(=O)NCSC + CC([O])=O; 355
C-O: CSCNC(=O)C[O] + C[C]=O; 413
C-C: CSCNC(=O)CO[C]=O + [CH3]; 401
C-H: [CH2]SCNC(=O)COC(C)=O + [H]; 398
C-H: CS[CH]NC(=O)COC(C)=O + [H]; 385
N-H: CSC[N]C(=O)COC(C)=O + [H]; 446
C-H: CSCNC(=O)[CH]OC(C)=O + [H]; 390
C-H: [CH2]C(=O)OCC(=O)NCSC + [H]; 412

CC(C)c1nc(Cl)cs1:

C-C: [CH3] + C[CH]c1nc(Cl)cs1; 313
C-C: C[CH]C + Clc1cs[c]n1; 435
C-Cl: CC(C)c1n[c]cs1 + [Cl]; 406
C-H: [CH2]C(C)c1nc(Cl)cs1 + [H]; 426
C-H: C[C](C)c1nc(Cl)cs1 + [H]; 345
C-H: CC(C)c1nc(Cl)[c]s1 + [H]; 502

O=CC1NCCCCN1:

C-C: [CH]=O + [CH]1NCCCCN1; 314
C-H: O=[C]C1NCCCCN1 + [H]; 386
C-H: O=C[C]1NCCCCN1 + [H]; 274
N-H: O=CC1[N]CCCCN1 + [H]; 392
C-H: O=CC1N[CH]CCCN1 + [H]; 374
C-H: O=CC1NC[CH]CCN1 + [H]; 400

CC(N)c1ccc(F)cc1:

C-C: [CH3] + N[CH]c1ccc(F)cc1; 302
C-N: C[CH]c1ccc(F)cc1 + [NH2]; 312
C-C: C[CH]N + Fc1cc[c]cc1; 404
C-F: CC(N)c1cc[c]cc1 + [F]; 530
C-H: [CH2]C(N)c1ccc(F)cc1 + [H]; 428
C-H: C[C](N)c1ccc(F)cc1 + [H]; 341
N-H: CC([NH])c1ccc(F)cc1 + [H]; 424
C-H: CC(N)c1[c]cc(F)cc1 + [H]; 472
C-H: CC(N)c1c[c]c(F)cc1 + [H]; 481

C=C(C=COC(F)(F)F)[Si](C)(C)C:

C-C: C=[C][Si](C)(C)C + [CH]=COC(F)(F)F; 458
C-O: [CH]=CC(=C)[Si](C)(C)C + [O]C(F)(F)F; 455
C-O: C=C(C=C[O])[Si](C)(C)C + F[C](F)F; 298
C-F: C=C(C=CO[C](F)F)[Si](C)(C)C + [F]; 535
C-Si: C=[C]C=COC(F)(F)F + C[Si](C)C; 381
C-Si: C=C(C=COC(F)(F)F)[Si](C)C + [CH3]; 385
C-H: [CH]=C(C=COC(F)(F)F)[Si](C)(C)C + [H]; 455
C-H: C=C([C]=COC(F)(F)F)[Si](C)(C)C + [H]; 426
C-H: C=C(C=[C]OC(F)(F)F)[Si](C)(C)C + [H]; 465
C-H: [CH2][Si](C)(C)C(=C)C=COC(F)(F)F + [H]; 422